Calculated conformers (isolated molecules, atoms numbered as in the SMILES, hydrogens last, machine-learned potential, ±0.1 kcal/mol):

O=CN(CCl)COC(F)(F)F:

| conformer | shape | relative energy (kcal/mol) |
| --- | --- | --- |
| 1 | O1-C2-N3-C4 0°; C2-N3-C4-Cl5 -105°; C2-N3-C6-O7 -106°; N3-C6-O7-C8 -164°; C6-O7-C8-F9 -177° | 0.00 |
| 2 | O1-C2-N3-C4 178°; C2-N3-C4-Cl5 -100°; C2-N3-C6-O7 -110°; N3-C6-O7-C8 -164°; C6-O7-C8-F9 -176° | 0.34 |
| 3 | O1-C2-N3-C4 177°; C2-N3-C4-Cl5 -86°; C2-N3-C6-O7 107°; N3-C6-O7-C8 -85°; C6-O7-C8-F9 62° | 1.56 |
| 4 | O1-C2-N3-C4 174°; C2-N3-C4-Cl5 -86°; C2-N3-C6-O7 88°; N3-C6-O7-C8 170°; C6-O7-C8-F9 57° | 2.13 |

C#C[C@H]1C(=O)NC(=O)[C@H]1OC(F)(F)F:

| conformer | shape | relative energy (kcal/mol) |
| --- | --- | --- |
| 1 | C7-C9-O10-C11 -151°; C9-O10-C11-F12 64° | 0.00 |
| 2 | C7-C9-O10-C11 -127°; C9-O10-C11-F12 -177° | 0.84 |
| 3 | C7-C9-O10-C11 42°; C9-O10-C11-F12 146° | 3.47 |